Tautomers, calculated (isolated molecules, 298.15 K, machine-learned potential, ±0.5 kcal/mol)

tautomer A: tautomer B | ΔH (A to B) (kcal/mol) | ΔG (A to B) (kcal/mol)
- CN(C)N1CC(S(C)(=O)=O)CC1=O: CN(C)N1CC(S(C)(=O)=O)C=C1O | 19.0 | 19.4
- CN(C)N1CC([N+](=O)[O-])CC1=O: CN(C)N1CC(=[N+]([O-])O)C=C1O | 26.5 | 26.8
- CN(C)N1CC([N+](=O)[O-])CC1=O: CN(C)N1CC(=[N+]([O-])O)CC1=O | 9.9 | 9.6
- CN(C)N1CC([N+](=O)[O-])CC1=O: CN(C)N1CC([N+](=O)[O-])C=C1O | 18.9 | 19.4
- CN1CC(Br)CC1=O: CN1CC(Br)C=C1O | 23.5 | 23.7
- CN1CC(C#N)CC1=O: CN1CC(C#N)C=C1O | 26.6 | 26.9